Computed bond dissociation enthalpies (gas phase, 298.15 K, some bonds left out, from a machine-learned potential, ±0.5 kcal/mol)

Cc1nnc[nH]1

| bond | radicals formed | bond dissociation enthalpy (kcal/mol) |
| --- | --- | --- |
| C-H | Cc1nn[c][nH]1 + [H] | 118.1 |
| C-C | [CH3] + [c]1nnc[nH]1 | 112.4 |
| C-H | [CH2]c1nnc[nH]1 + [H] | 92.2 |

Cc1nncc(N(O)CO)c1Br

| bond | radicals formed | bond dissociation enthalpy (kcal/mol) |
| --- | --- | --- |
| C-H | Cc1nn[c]c(N(O)CO)c1Br + [H] | 109.0 |
| O-H | Cc1nncc(N(O)C[O])c1Br + [H] | 107.4 |
| C-C | [CH3] + OCN(O)c1cnn[c]c1Br | 103.3 |
| C-H | Cc1nncc(N(O)[CH]O)c1Br + [H] | 96.8 |
| C-O | [CH2]N(O)c1cnnc(C)c1Br + [OH] | 94.5 |
| C-H | [CH2]c1nncc(N(O)CO)c1Br + [H] | 92.5 |
| C-N | Cc1nnc[c]c1Br + OC[N]O | 83.6 |
| C-Br | Cc1[c]c(N(O)CO)cnn1 + [Br] | 78.1 |
| O-H | Cc1nncc(N([O])CO)c1Br + [H] | 77.1 |
| C-N | Cc1nncc([N]O)c1Br + [CH2]O | 63.9 |
| N-O | Cc1nncc([N]CO)c1Br + [OH] | 55.2 |

Cc1nnccc1CN

| bond | radicals formed | bond dissociation enthalpy (kcal/mol) |
| --- | --- | --- |
| C-H | Cc1nnc[c]c1CN + [H] | 111.0 |
| C-H | Cc1nn[c]cc1CN + [H] | 108.6 |
| C-C | [CH3] + NCc1[c]nncc1 | 100.1 |
| N-H | Cc1nnccc1C[NH] + [H] | 99.3 |
| C-C | Cc1[c]ccnn1 + [CH2]N | 93.6 |
| C-H | [CH2]c1nnccc1CN + [H] | 92.0 |
| C-H | Cc1nnccc1[CH]N + [H] | 77.7 |
| C-N | [CH2]c1ccnnc1C + [NH2] | 73.2 |

Cc1nnccc1CP(C)C

| bond | radicals formed | bond dissociation enthalpy (kcal/mol) |
| --- | --- | --- |
| C-H | Cc1nnc[c]c1CP(C)C + [H] | 111.1 |
| C-H | Cc1nn[c]cc1CP(C)C + [H] | 108.7 |
| C-C | [CH3] + CP(C)Cc1[c]nncc1 | 100.9 |
| C-C | Cc1[c]ccnn1 + [CH2]P(C)C | 98.0 |
| C-H | [CH2]P(C)Cc1ccnnc1C + [H] | 97.8 |
| C-H | [CH2]c1nnccc1CP(C)C + [H] | 92.1 |
| C-H | Cc1nnccc1[CH]P(C)C + [H] | 87.8 |
| C-P | C[P]Cc1ccnnc1C + [CH3] | 74.7 |
| C-P | [CH2]c1ccnnc1C + C[P]C | 62.8 |